Vibrations (computed, isolated molecules, harmonic)

**NC[C@H]1CCC[C@@](B(O)O)(C(N)=O)[C@H]1Oc1cc(Br)ccc1N, C14H21BBrN3O4**

Harmonic vibrations (cm^-1): 29, 40, 55, 63, 71, 82, 99, 106, 126, 149, 155, 178, 194, 205, 224, 231, 244, 277, 292, 301, 306, 321, 334, 338, 346, 363, 397, 432, 440, 463, 482, 493, 512, 523, 562, 575, 593, 617, 628, 642, 661, 684, 690, 710, 744, 757, 789, 796, 821, 823, 860, 872, 888, 897, 916, 943, 949, 954, 983, 1003, 1010, 1040, 1070, 1082, 1086, 1101, 1106, 1114, 1122, 1139, 1149, 1170, 1174, 1192, 1225, 1245, 1265, 1268, 1292, 1307, 1323, 1340, 1345, 1359, 1365, 1368, 1379, 1395, 1398, 1409, 1426, 1437, 1446, 1449, 1486, 1500, 1511, 1513, 1533, 1621, 1624, 1641, 1662, 1686, 1699, 3003, 3014, 3023, 3032, 3052, 3067, 3071, 3079, 3084, 3112, 3173, 3208, 3214, 3497, 3506, 3587, 3607, 3643, 3682, 3747, 3840
Zero-point energy: 9.828 eV
Entropy at 298.15 K (vibrations below 60 cm^-1 counted as 60): 661.4 J/(mol K)
Rotational constants (GHz): 0.370, 0.120, 0.110

**NC[C@H]1CCC[C@H](/C=N\[C@H]2Cc3cnsc3C2)C1, C14H21N3S**

Harmonic vibrations (cm^-1): 23, 37, 52, 76, 95, 137, 151, 192, 214, 218, 233, 240, 250, 304, 334, 359, 393, 415, 435, 458, 472, 507, 517, 562, 588, 627, 655, 660, 704, 750, 800, 821, 841, 842, 865, 871, 887, 895, 905, 925, 942, 972, 982, 1000, 1011, 1036, 1044, 1061, 1081, 1087, 1096, 1104, 1120, 1154, 1158, 1174, 1181, 1196, 1224, 1229, 1232, 1262, 1278, 1293, 1306, 1314, 1320, 1336, 1343, 1347, 1353, 1361, 1376, 1385, 1391, 1398, 1409, 1429, 1431, 1466, 1488, 1489, 1490, 1499, 1504, 1509, 1516, 1561, 1659, 1697, 2978, 2983, 3006, 3012, 3022, 3027, 3029, 3038, 3040, 3052, 3056, 3066, 3071, 3080, 3088, 3098, 3109, 3124, 3202, 3500, 3587
Zero-point energy: 9.223 eV
Entropy at 298.15 K (vibrations below 60 cm^-1 counted as 60): 544.2 J/(mol K)
Rotational constants (GHz): 0.796, 0.178, 0.154

**NC[C@H]1CCC[C@H](CCCCO)C[C@@H]1Br, C12H24BrNO**

Harmonic vibrations (cm^-1): 13, 28, 46, 68, 85, 103, 148, 169, 172, 195, 216, 218, 234, 253, 268, 277, 296, 342, 356, 411, 424, 472, 484, 500, 517, 573, 698, 744, 784, 828, 837, 842, 872, 890, 892, 922, 954, 978, 993, 1012, 1024, 1049, 1073, 1076, 1089, 1108, 1112, 1120, 1130, 1136, 1143, 1170, 1185, 1194, 1221, 1241, 1252, 1261, 1272, 1296, 1298, 1320, 1323, 1329, 1343, 1351, 1359, 1368, 1374, 1394, 1398, 1398, 1402, 1407, 1417, 1432, 1457, 1479, 1484, 1489, 1493, 1497, 1501, 1512, 1516, 1533, 1660, 2982, 3002, 3006, 3010, 3010, 3017, 3027, 3027, 3035, 3037, 3042, 3046, 3050, 3058, 3059, 3069, 3076, 3081, 3092, 3099, 3115, 3502, 3589, 3858
Zero-point energy: 9.651 eV
Entropy at 298.15 K (vibrations below 60 cm^-1 counted as 60): 562.5 J/(mol K)
Rotational constants (GHz): 0.619, 0.215, 0.170

**NC[C@H]1CCC[C@@H](CCCCO)C[C@H]1Br, C12H24BrNO**

Harmonic vibrations (cm^-1): 13, 30, 47, 72, 86, 118, 134, 172, 195, 206, 212, 220, 247, 266, 289, 312, 327, 338, 378, 398, 434, 468, 494, 527, 543, 577, 650, 734, 776, 828, 835, 851, 862, 884, 892, 905, 937, 960, 977, 1012, 1044, 1054, 1061, 1078, 1089, 1095, 1114, 1120, 1123, 1136, 1158, 1166, 1169, 1192, 1205, 1239, 1251, 1258, 1286, 1302, 1312, 1320, 1329, 1350, 1351, 1361, 1368, 1381, 1388, 1391, 1394, 1396, 1402, 1408, 1409, 1414, 1425, 1483, 1485, 1490, 1492, 1497, 1498, 1503, 1512, 1522, 1658, 2977, 2998, 3009, 3012, 3012, 3016, 3026, 3026, 3033, 3042, 3046, 3052, 3056, 3060, 3065, 3070, 3083, 3089, 3096, 3105, 3107, 3499, 3589, 3842
Zero-point energy: 9.658 eV
Entropy at 298.15 K (vibrations below 60 cm^-1 counted as 60): 556.4 J/(mol K)
Rotational constants (GHz): 0.590, 0.230, 0.191

**NC[C@H]1CCC[C@H](CNc2ccccc2)[C@@H](N)CC1, C16H27N3**

Harmonic vibrations (cm^-1): 20, 41, 42, 66, 82, 105, 163, 177, 196, 221, 228, 253, 257, 268, 281, 296, 329, 361, 374, 398, 414, 417, 454, 471, 498, 516, 526, 543, 586, 627, 646, 700, 716, 754, 765, 772, 819, 819, 831, 856, 857, 885, 889, 904, 933, 955, 966, 972, 983, 988, 998, 1012, 1023, 1048, 1049, 1058, 1085, 1097, 1113, 1122, 1126, 1133, 1143, 1160, 1163, 1170, 1200, 1207, 1220, 1227, 1254, 1277, 1282, 1293, 1303, 1312, 1322, 1349, 1352, 1362, 1364, 1367, 1371, 1376, 1389, 1393, 1404, 1417, 1421, 1426, 1428, 1474, 1485, 1489, 1493, 1508, 1511, 1515, 1518, 1534, 1547, 1636, 1655, 1657, 1661, 2972, 2995, 2997, 3002, 3013, 3016, 3029, 3035, 3040, 3048, 3049, 3052, 3066, 3069, 3080, 3088, 3106, 3166, 3178, 3188, 3200, 3209, 3491, 3504, 3549, 3571, 3588
Zero-point energy: 11.408 eV
Entropy at 298.15 K (vibrations below 60 cm^-1 counted as 60): 571.9 J/(mol K)
Rotational constants (GHz): 0.544, 0.224, 0.199